Enthalpies of isomers (computed, gas phase, 298.15 K, from a machine-learned potential, ±1 kJ/mol):

**C5H8F3NO**

| isomer | relative enthalpy (kJ/mol) |
| --- | --- |
| OCC[C@@H]1C[N@]1C(F)(F)F | 18 |
| OCC[C@@H]1C[N@@]1C(F)(F)F | 0 |

**C18H25N**

| isomer | relative enthalpy (kJ/mol) |
| --- | --- |
| C(=N/[C@@H]1CC[C@H]2CCCC[C@H]2CC1)/c1ccccc1 | 39 |
| C(=N/[C@H]1CC[C@H]2CCCC[C@H]2CC1)/c1ccccc1 | 37 |
| C(=N/C1CC[C@@H]2CCCC[C@H]2CC1)/c1ccccc1 | 26 |
| C(=N\C1CC[C@@H]2CCCC[C@H]2CC1)/c1ccccc1 | 0 |

**C10H13N3S**

| isomer | relative enthalpy (kJ/mol) |
| --- | --- |
| C=CCS[C@@H]1C[C@@H](C)C(C#N)(C#N)N1 | 2 |
| C=CCS[C@@H]1C[C@H](C)C(C#N)(C#N)N1 | 0 |

**C12H17NO2**

| isomer | relative enthalpy (kJ/mol) |
| --- | --- |
| COC/C=C\N(C)COc1ccccc1 | 15 |
| COC/C=C/N(C)COc1ccccc1 | 0 |